**Conformers of C#C[C@@H](CC=O)CCC#N, computed (gas phase, atoms numbered as in the SMILES, hydrogens last, ±0.1 kcal/mol)**

conformer  shape                                                                   energy above the lowest (kcal/mol)
1          C2-C3-C4-C5 -173°; C3-C4-C5-O6 11°; C2-C3-C7-C8 -62°; C3-C7-C8-C9 -77°  0.00
2          C2-C3-C4-C5 -152°; C3-C4-C5-O6 10°; C2-C3-C7-C8 177°; C3-C7-C8-C9 77°   0.50
3          C2-C3-C4-C5 63°; C3-C4-C5-O6 4°; C2-C3-C7-C8 62°; C3-C7-C8-C9 62°       0.76
4          C2-C3-C4-C5 -71°; C3-C4-C5-O6 -11°; C2-C3-C7-C8 59°; C3-C7-C8-C9 178°   0.76
5          C2-C3-C4-C5 -172°; C3-C4-C5-O6 -124°; C2-C3-C7-C8 61°; C3-C7-C8-C9 61°  0.82